**Computed conformers (isolated molecules, atoms numbered as in the SMILES, hydrogens last, from a machine-learned potential, ±0.1 kcal/mol)**

**C#Cc1c[nH]c2cc(C(N)=O)ccc12**

conformer	shape	energy above the lowest (kcal/mol)
1	C7-C8-C9-N10 164°; C8-C9-N10-H19 -171°	0.00
2	C7-C8-C9-N10 -23°; C8-C9-N10-H19 -171°	1.03

**CN[C@H](/C=N/O)[Si](C)(C)c1nn[nH]n1**

conformer	shape	energy above the lowest (kcal/mol)
1	C1-N2-C3-C4 -75°; N2-C3-C4-N5 -18°; C4-N5-O6-H21 -179°; N2-C3-Si7-C8 -67°; C3-Si7-C10-N11 25°	0.00
2	C1-N2-C3-C4 -62°; N2-C3-C4-N5 130°; C4-N5-O6-H21 179°; N2-C3-Si7-C8 -58°; C3-Si7-C10-N11 171°	0.21
3	C1-N2-C3-C4 -75°; N2-C3-C4-N5 -18°; C4-N5-O6-H21 -179°; N2-C3-Si7-C8 -66°; C3-Si7-C10-N11 -171°	0.30
4	C1-N2-C3-C4 -74°; N2-C3-C4-N5 -19°; C4-N5-O6-H21 -178°; N2-C3-Si7-C8 48°; C3-Si7-C10-N11 -47°	0.76

**CN[C@H](/C=N\O)[Si](C)(C)c1nn[nH]n1**

conformer	shape	energy above the lowest (kcal/mol)
1	C1-N2-C3-C4 -65°; N2-C3-C4-N5 149°; C4-N5-O6-H21 -177°; N2-C3-Si7-C8 176°; C3-Si7-C10-N11 -12°; hydrogen bond N2-H···N11 2.29 Å	0.00
2	C1-N2-C3-C4 -59°; N2-C3-C4-N5 -41°; C4-N5-O6-H21 -180°; N2-C3-Si7-C8 -60°; C3-Si7-C10-N11 18°; hydrogen bond N2-H···O6 2.17 Å	2.27
3	C1-N2-C3-C4 -71°; N2-C3-C4-N5 151°; C4-N5-O6-H21 180°; N2-C3-Si7-C8 -54°; C3-Si7-C10-N11 -96°	2.40
4	C1-N2-C3-C4 -58°; N2-C3-C4-N5 -41°; C4-N5-O6-H21 -179°; N2-C3-Si7-C8 -60°; C3-Si7-C10-N11 -169°; hydrogen bond N2-H···O6 2.18 Å	2.62

**C#C[C@H]1CC(=O)OC1=O**

conformer	shape	energy above the lowest (kcal/mol)
1	differs in other angles	0.00
2	differs in other angles	0.30

**O=C(O)CCCC(Br)Br**

conformer	shape	energy above the lowest (kcal/mol)
1	O1-C2-O3-H10 0°; O1-C2-C4-C5 -9°; C2-C4-C5-C6 -70°; C4-C5-C6-C7 175°; C5-C6-C7-Br8 -174°	0.00
2	O1-C2-O3-H10 0°; O1-C2-C4-C5 98°; C2-C4-C5-C6 -53°; C4-C5-C6-C7 -51°; C5-C6-C7-Br8 -180°	0.33
3	O1-C2-O3-H10 1°; O1-C2-C4-C5 14°; C2-C4-C5-C6 64°; C4-C5-C6-C7 55°; C5-C6-C7-Br8 -179°	0.49
4	O1-C2-O3-H10 -1°; O1-C2-C4-C5 -10°; C2-C4-C5-C6 -71°; C4-C5-C6-C7 -176°; C5-C6-C7-Br8 -65°	0.74
5	O1-C2-O3-H10 0°; O1-C2-C4-C5 -4°; C2-C4-C5-C6 176°; C4-C5-C6-C7 -179°; C5-C6-C7-Br8 -66°	0.76

**CC(=O)NCC(=O)NCN(C)C**

conformer	shape	energy above the lowest (kcal/mol)
1	C1-C2-N4-C5 180°; C2-N4-C5-C6 83°; N4-C5-C6-O7 107°; C5-C6-N8-C9 172°; C6-N8-C9-N10 -95°; hydrogen bond N8-H···O3 2.04 Å	0.00
2	C1-C2-N4-C5 179°; C2-N4-C5-C6 83°; N4-C5-C6-O7 116°; C5-C6-N8-C9 178°; C6-N8-C9-N10 99°; hydrogen bond N8-H···O3 2.00 Å	0.50
3	C1-C2-N4-C5 -177°; C2-N4-C5-C6 -84°; N4-C5-C6-O7 -115°; C5-C6-N8-C9 -180°; C6-N8-C9-N10 -106°; hydrogen bond N8-H···O3 2.04 Å	1.73
4	C1-C2-N4-C5 176°; C2-N4-C5-C6 -82°; N4-C5-C6-O7 -104°; C5-C6-N8-C9 -167°; C6-N8-C9-N10 88°; hydrogen bond N8-H···O3 2.04 Å	1.83
5	C1-C2-N4-C5 180°; C2-N4-C5-C6 -180°; N4-C5-C6-O7 0°; C5-C6-N8-C9 174°; C6-N8-C9-N10 -109°	2.04